# Computed geometry (isolated molecules, Å, at the energy minimum)

## C#Cc1ccc2cccc(N)c2c1, C12H9N

Rotational constants (GHz): 1.656, 0.590, 0.435

22
C#Cc1ccc2cccc(N)c2c1
C 2.85 -3.62 -0.25
C 2.17 -2.63 -0.39
C 1.37 -1.45 -0.56
C 1.45 -0.72 -1.77
C 0.68 0.40 -1.94
C -0.21 0.85 -0.93
C -1.02 1.99 -1.13
C -1.87 2.40 -0.13
C -1.92 1.71 1.09
C -1.14 0.59 1.32
N -1.24 -0.12 2.52
C -0.27 0.13 0.29
C 0.52 -1.03 0.44
H 3.44 -4.49 -0.13
H 2.13 -1.05 -2.54
H 0.73 0.95 -2.87
H -0.96 2.52 -2.07
H -2.49 3.27 -0.27
H -2.59 2.06 1.88
H -0.37 -0.51 2.84
H -1.69 0.40 3.25
H 0.45 -1.63 1.34

## C#Cc1ccc2cccc(OC)c2c1, C13H10O

Rotational constants (GHz): 1.154, 0.529, 0.363

24
C#Cc1ccc2cccc(OC)c2c1
C 1.02 -0.46 4.73
C 1.07 -0.36 3.53
C 1.15 -0.24 2.10
C 2.42 -0.24 1.47
C 2.51 -0.12 0.11
C 1.35 0.00 -0.69
C 1.43 0.13 -2.10
C 0.29 0.24 -2.84
C -0.98 0.24 -2.23
C -1.08 0.12 -0.87
O -2.25 0.12 -0.18
C -3.44 0.23 -0.94
C 0.09 0.00 -0.06
C 0.01 -0.12 1.34
H 0.96 -0.55 5.79
H 3.31 -0.33 2.08
H 3.48 -0.12 -0.37
H 2.41 0.13 -2.58
H 0.35 0.33 -3.92
H -1.86 0.33 -2.85
H -4.26 0.21 -0.22
H -3.46 1.18 -1.48
H -3.54 -0.60 -1.64
H -0.96 -0.12 1.82

## C#Cc1ccc2cccc(S(C)(=O)=O)c2c1, C13H10O2S

Rotational constants (GHz): 0.700, 0.419, 0.279

26
C#Cc1ccc2cccc(S(C)(=O)=O)c2c1
C 0.41 3.30 3.31
C 0.07 2.32 2.70
C -0.35 1.15 1.98
C -1.47 0.41 2.44
C -1.86 -0.71 1.77
C -1.17 -1.15 0.61
C -1.58 -2.32 -0.07
C -0.92 -2.75 -1.19
C 0.17 -2.01 -1.69
C 0.59 -0.87 -1.05
S 1.94 -0.01 -1.80
C 1.18 1.44 -2.46
O 2.40 -0.79 -2.90
O 2.86 0.40 -0.78
C -0.06 -0.41 0.14
C 0.35 0.75 0.86
H 0.73 4.17 3.84
H -1.99 0.75 3.32
H -2.70 -1.29 2.12
H -2.43 -2.87 0.32
H -1.24 -3.65 -1.70
H 0.69 -2.33 -2.58
H 1.99 2.02 -2.90
H 0.70 2.00 -1.66
H 0.46 1.14 -3.21
H 1.22 1.30 0.56